Computed positions (Å), a relaxed molecule. Atoms in the order of the SMILES, hydrogens last

FC(F)[C@@H]1C[C@H]1c1ccco1

F1: at (0.589, -3.135, -1.080)
C2: at (-0.259, -2.827, -0.061)
F3: at (-1.364, -3.607, -0.219)
C4: at (-0.637, -1.386, -0.105)
C5: at (-0.787, -0.697, -1.426)
C6: at (0.389, -0.373, -0.552)
C7: at (0.445, 0.927, 0.123)
C8: at (-0.094, 2.144, -0.146)
C9: at (0.329, 3.018, 0.908)
C10: at (1.093, 2.263, 1.733)
O11: at (1.175, 0.985, 1.275)
H12: at (0.223, -3.124, 0.870)
H13: at (-1.298, -1.087, 0.694)
H14: at (-0.593, -1.274, -2.316)
H15: at (-1.572, 0.038, -1.505)
H16: at (1.339, -0.783, -0.867)
H17: at (-0.706, 2.389, -0.996)
H18: at (0.098, 4.060, 1.030)
H19: at (1.628, 2.472, 2.640)

Angles: F1–C2–F3 107°, F1–C2–C4 111°, F3–C2–C4 110°, C2–C4–C5 120°, C2–C4–C6 119°, C5–C4–C6 60°, C4–C5–C6 60°, C4–C6–C5 60°, C4–C6–C7 119°, C5–C6–C7 119°, C6–C7–C8 134°, C6–C7–O11 117°, C8–C7–O11 110°, C7–C8–C9 106°, C8–C9–C10 106°, C9–C10–O11 111°, C7–O11–C10 107°